# Reaction thermochemistry, computed (isolated molecules, 298.15 K, ±0.8 kcal/mol)

| reaction | type | reaction enthalpy (kcal/mol) | Gibbs energy of reaction (kcal/mol) | log10 K |
| --- | --- | --- | --- | --- |
| CN(C)C1CCCC1S(C)(=O)=O + ClCl (chlorine) → CN(C)C1(Cl)CCCC1S(C)(=O)=O + Cl (hydrogen chloride) | chlorination of a saturated carbon | -33.9 | -32.3 | 23.7 |
| CN(C)C1CCCC1S(C)(=O)=O + ClCl (chlorine) → CN(C)C1CCCC1(Cl)S(C)(=O)=O + Cl (hydrogen chloride) | chlorination of a saturated carbon | -26.2 | -25.6 | 18.8 |